Deprotonation enthalpies of O=C(CCl)OC(=O)CCCl (computed, isolated molecules, 298.15 K, ±0.02 eV)

ion formed: atom; deprotonation enthalpy (eV)
O=C([CH-]Cl)OC(=O)CCCl: C; 14.911